Conformers (computed, gas phase, atoms numbered as in the SMILES, hydrogens last, ±0.4 kJ/mol)

OB(O)[C@@H]1NC[C@H]2CC[C@@H](CSc3ccccc3)CN[C@@H]21

conformer: shape, relative energy (kJ/mol)
- 1: H22-O1-B2-O3 -4°; O1-B2-O3-H23 7°; O1-B2-C4-N5 22°; C9-C10-C11-S12 -177°; C10-C11-S12-C13 58°, 0.00
- 2: H22-O1-B2-O3 -1°; O1-B2-O3-H23 178°; O1-B2-C4-N5 40°; C9-C10-C11-S12 -159°; C10-C11-S12-C13 -176°, 8.63
- 3: H22-O1-B2-O3 -4°; O1-B2-O3-H23 6°; O1-B2-C4-N5 20°; C9-C10-C11-S12 -64°; C10-C11-S12-C13 174°, 8.95
- 4: H22-O1-B2-O3 -1°; O1-B2-O3-H23 5°; O1-B2-C4-N5 19°; C9-C10-C11-S12 -60°; C10-C11-S12-C13 91°; hydrogen bond N5-H···O1 2.29 Å, 13.43
- 5: H22-O1-B2-O3 -1°; O1-B2-O3-H23 5°; O1-B2-C4-N5 21°; C9-C10-C11-S12 -175°; C10-C11-S12-C13 174°, 15.72

OB(O)[C@@H]1NCCc2ncsc2[C@@H]1[C@@H](O)c1ccccc1

- 1: H22-O1-B2-O3 -2°; O1-B2-O3-H23 -179°; O1-B2-C4-N5 165°; C12-C13-C14-O15 -68°; C13-C14-O15-H33 175°; hydrogen bond O3-H···N5 2.11 Å; hydrogen bond N5-H···O15 2.15 Å, 0.00
- 2: H22-O1-B2-O3 -1°; O1-B2-O3-H23 -1°; O1-B2-C4-N5 165°; C12-C13-C14-O15 -63°; C13-C14-O15-H33 -42°; hydrogen bond N5-H···O3 2.23 Å; hydrogen bond O15-H···N5 1.88 Å, 9.50
- 3: H22-O1-B2-O3 175°; O1-B2-O3-H23 3°; O1-B2-C4-N5 -11°; C12-C13-C14-O15 61°; C13-C14-O15-H33 -55°; hydrogen bond O1-H···N5 2.17 Å, 11.28
- 4: H22-O1-B2-O3 8°; O1-B2-O3-H23 -171°; O1-B2-C4-N5 -166°; C12-C13-C14-O15 -178°; C13-C14-O15-H33 177°, 21.51
- 5: H22-O1-B2-O3 -5°; O1-B2-O3-H23 6°; O1-B2-C4-N5 -16°; C12-C13-C14-O15 56°; C13-C14-O15-H33 -179°; hydrogen bond N5-H···O1 2.22 Å, 23.82

OB(O)[C@@H]1NCCc2ncsc2[C@@H]1[C@H](O)c1ccccc1

- 1: H22-O1-B2-O3 1°; O1-B2-O3-H23 176°; O1-B2-C4-N5 170°; C12-C13-C14-O15 -164°; C13-C14-O15-H33 -165°; hydrogen bond O3-H···N5 2.18 Å, 0.00
- 2: H22-O1-B2-O3 -164°; O1-B2-O3-H23 6°; O1-B2-C4-N5 0°; C12-C13-C14-O15 -177°; C13-C14-O15-H33 -97°, 14.52
- 3: H22-O1-B2-O3 5°; O1-B2-O3-H23 -4°; O1-B2-C4-N5 -175°; C12-C13-C14-O15 -178°; C13-C14-O15-H33 -179°, 31.04